## Calculated bond strengths of C=CC(O)C1CC1 (gas phase, 298.15 K, machine-learned potential, ±1.8 kJ/mol)

| bond | radicals formed | bond dissociation enthalpy (kJ/mol) |
| --- | --- | --- |
| C-H | [CH]=CC(O)C1CC1 + hydrogen atom ([H]) | 466.0 |
| C-H | C=CC(O)C1[CH]C1 + hydrogen atom ([H]) | 456.9 |
| C-H | C=[C]C(O)C1CC1 + hydrogen atom ([H]) | 456.0 |
| C-H | C=CC(O)[C]1CC1 + hydrogen atom ([H]) | 451.3 |
| O-H | C=CC([O])C1CC1 + hydrogen atom ([H]) | 445.8 |
| C-C | vinyl radical ([CH]=C) + O[CH]C1CC1 | 401.1 |
| C-C | C=C[CH]O + [CH]1CC1 | 336.1 |
| C-O | C=C[CH]C1CC1 + hydroxyl radical ([OH]) | 333.4 |
| C-H | C=C[C](O)C1CC1 + hydrogen atom ([H]) | 323.0 |